Calculated geometry and vibrations of O=C(O)C/C(=N/O)c1ccc([N+](=O)[O-])cc1, C9H8N2O5 (isolated molecules, Å, at the energy minimum):

24
O=C(O)C/C(=N/O)c1ccc([N+](=O)[O-])cc1
O -1.191 -2.516 -0.826
C -0.058 -2.693 -1.181
O 0.269 -3.337 -2.317
C 1.176 -2.257 -0.429
C 0.828 -1.355 0.716
N 1.033 -1.846 1.880
O 0.695 -0.956 2.900
C 0.280 -0.008 0.429
C -0.954 0.386 0.950
C -1.473 1.636 0.649
C -0.740 2.479 -0.173
N -1.282 3.806 -0.493
O -0.632 4.517 -1.245
O -2.349 4.118 0.014
C 0.485 2.116 -0.707
C 0.988 0.858 -0.404
H -0.562 -3.608 -2.727
H 1.851 -1.772 -1.134
H 1.679 -3.148 -0.054
H 0.924 -1.456 3.687
H -1.505 -0.292 1.581
H -2.426 1.961 1.035
H 1.019 2.806 -1.341
H 1.945 0.561 -0.809

Frequencies (harmonic, cm-1): 23, 34, 47, 57, 69, 109, 142, 194, 247, 276, 314, 330, 389, 391, 412, 429, 486, 519, 524, 583, 600, 626, 655, 658, 693, 730, 764, 794, 849, 869, 878, 895, 938, 984, 997, 1018, 1036, 1103, 1123, 1134, 1164, 1199, 1216, 1292, 1317, 1342, 1344, 1386, 1391, 1418, 1439, 1455, 1535, 1585, 1647, 1653, 1702, 1821, 3068, 3120, 3192, 3222, 3237, 3238, 3768, 3837
Zero-point energy: 451.6 kJ/mol
Entropy at 298.15 K (vibrations below 60 cm^-1 counted as 60): 508.7 J/(mol K)
Rotational constants (GHz): 0.904, 0.288, 0.254